Isomers of C13H23NO4S4 (computed, gas phase, 298.15 K, ±0.014 eV)

isomer: enthalpy above the lowest of these (eV)
O=S(=O)(NC1(O)CCCCCC1)[C@@]12CCSCS[C@@H]1SCO2: 0.000
O=S(=O)(NC1(O)CCCCCC1)[C@@]12CCSCS[C@H]1SCO2: 0.168